Isomers (computed, gas phase, 298.15 K)

C6H8F2O2 (±0.8 kJ/mol)

| isomer | relative enthalpy (kJ/mol) |
| --- | --- |
| COC(=O)[C@H]1C[C@H]1C(F)F | 3 |
| COC(=O)[C@H]1C[C@@H]1C(F)F | 0 |

C8H8N6O3S (±3 kJ/mol)

| isomer | relative enthalpy (kJ/mol) |
| --- | --- |
| CC(C)/C(=C\c1nnc([N+](=O)[O-])o1)c1nnsn1 | 521 |
| NS(=O)(=O)c1cn(C(=O)Nc2ccncc2)nn1 | 111 |
| NS(=O)(=O)c1ccnc(C(=O)Nc2ncc[nH]2)n1 | 0 |
| NS(=O)(=O)c1ccccc1C(=O)Nc1nnn[nH]1 | 98 |

C7H10F2O2S (±0.9 kJ/mol)

| isomer | relative enthalpy (kJ/mol) |
| --- | --- |
| C=C[C@H](O/C=C\[S@](C)=O)C(F)F | 9 |
| C=C[C@H](O/C=C\[S@@](C)=O)C(F)F | 10 |
| C=C[C@H](O/C=C/[S@](C)=O)C(F)F | 0 |
| C=C[C@H](O/C=C/[S@@](C)=O)C(F)F | 1 |

C13H19N3OS (±1.2 kJ/mol)

| isomer | relative enthalpy (kJ/mol) |
| --- | --- |
| O=C(Nc1ccns1)N[C@H]1CCC[C@@H]2CCC[C@@H]21 | 1 |
| O=C(Nc1ccns1)N[C@H]1CCC[C@@H]2CCC[C@H]21 | 5 |
| O=C(Nc1ccns1)N[C@H]1CCC[C@H]2CCC[C@H]21 | 3 |
| O=C(Nc1ccns1)N[C@H]1CCC[C@H]2CCC[C@@H]21 | 0 |